Reaction enthalpies from bond strengths (computed, isolated molecules, 298.15 K, bond dissociation enthalpies in kJ/mol, ±2 kJ/mol)

CC(C)(C)C(CN)CCCl + C (methane) → CCCCl + CC(C)(C)CCN; broken C-C in CC(C)(C)C(CN)CCCl 358.7, C-H in C (methane) 438.0; formed C-C in CCCCl 374.9, C-H in CC(C)(C)CCN 416.8; ΔH 796.7 - 791.7 = 5.0 kJ/mol